Geometry and vibrations (computed, gas phase, Å, at the energy minimum):

**COC1=C[C@@H]1OC, C5H8O2**

15
COC1=C[C@@H]1OC
C 0.86 0.66 2.77
O 1.38 0.26 1.50
C 0.49 0.38 0.53
C -0.70 0.73 0.11
C 0.28 0.14 -0.89
O 0.13 -1.19 -1.32
C -0.75 -1.26 -2.42
H 1.66 0.53 3.49
H 0.00 0.04 3.03
H 0.55 1.70 2.73
H -1.68 1.13 0.27
H 0.73 0.77 -1.65
H -1.76 -0.93 -2.15
H -0.40 -0.65 -3.26
H -0.79 -2.30 -2.74

Frequencies (harmonic, cm-1): 66, 92, 139, 189, 204, 247, 332, 437, 533, 669, 699, 763, 938, 968, 1026, 1062, 1104, 1142, 1184, 1185, 1227, 1228, 1344, 1378, 1470, 1479, 1500, 1500, 1511, 1514, 1834, 2994, 3042, 3050, 3061, 3118, 3140, 3173, 3300
Zero-point energy: 322 kJ/mol
Entropy at 298.15 K (vibrations below 60 cm^-1 counted as 60): 369.6 J/(mol K)
Rotational constants (GHz): 9.149, 1.324, 1.245

**COc1cc(C)c(NC(F)(F)F)c(O)c1/C=N\OP(C)C, C12H16F3N2O3P**

37
COc1cc(C)c(NC(F)(F)F)c(O)c1/C=N\OP(C)C
C 2.46 -0.88 3.28
O 1.36 -0.34 2.57
C 1.22 -0.72 1.27
C 2.10 -1.56 0.62
C 1.88 -1.92 -0.72
C 2.89 -2.79 -1.41
C 0.75 -1.45 -1.37
N 0.47 -1.79 -2.73
C -0.23 -2.99 -2.93
F -0.54 -3.11 -4.22
F 0.51 -4.05 -2.57
F -1.38 -3.10 -2.24
C -0.13 -0.56 -0.71
O -1.19 -0.15 -1.44
C 0.09 -0.19 0.61
C -0.84 0.60 1.44
N -1.57 1.62 1.19
O -1.40 2.09 -0.15
P -2.19 3.53 -0.50
C -3.87 3.20 0.13
C -1.57 4.60 0.84
H 2.38 -0.48 4.29
H 3.40 -0.56 2.84
H 2.41 -1.97 3.31
H 2.98 -1.93 1.11
H 3.89 -2.56 -1.05
H 2.69 -3.84 -1.23
H 2.86 -2.63 -2.49
H -0.07 -1.05 -3.16
H -1.47 0.72 -1.09
H -0.92 0.29 2.47
H -4.34 2.43 -0.47
H -4.45 4.12 0.02
H -3.86 2.90 1.18
H -2.09 5.56 0.77
H -1.74 4.16 1.82
H -0.50 4.79 0.69

Frequencies (harmonic, cm-1): 21, 36, 40, 50, 57, 66, 98, 119, 140, 157, 171, 172, 182, 196, 201, 212, 231, 265, 271, 274, 289, 296, 314, 370, 380, 394, 424, 444, 474, 510, 534, 569, 581, 590, 599, 625, 649, 677, 691, 697, 720, 738, 748, 780, 826, 830, 836, 850, 863, 872, 903, 912, 933, 966, 976, 1008, 1045, 1063, 1118, 1157, 1163, 1183, 1219, 1225, 1249, 1265, 1306, 1310, 1324, 1329, 1345, 1381, 1408, 1419, 1453, 1465, 1468, 1468, 1484, 1484, 1492, 1505, 1507, 1517, 1530, 1540, 1637, 1668, 1673, 3029, 3037, 3037, 3050, 3100, 3118, 3124, 3126, 3142, 3144, 3147, 3161, 3177, 3218, 3480, 3540
Zero-point energy: 735 kJ/mol
Entropy at 298.15 K (vibrations below 60 cm^-1 counted as 60): 649.0 J/(mol K)
Rotational constants (GHz): 0.365, 0.174, 0.128

**O=C(/C=C\[N+](=O)[O-])OCc1ccccc1, C10H9NO4**

24
O=C(/C=C\[N+](=O)[O-])OCc1ccccc1
O 1.07 -1.23 -1.29
C 0.96 -1.35 -0.10
C 2.09 -1.83 0.75
C 2.27 -3.07 1.19
N 1.32 -4.13 0.92
O 1.56 -5.22 1.44
O 0.35 -3.89 0.21
O -0.09 -1.00 0.63
C -1.23 -0.49 -0.11
C -1.12 0.99 -0.32
C -1.57 1.87 0.66
C -1.46 3.24 0.48
C -0.90 3.74 -0.69
C -0.45 2.87 -1.67
C -0.56 1.50 -1.49
H 2.85 -1.10 0.99
H 3.11 -3.41 1.77
H -1.29 -1.03 -1.05
H -2.08 -0.74 0.52
H -2.00 1.47 1.57
H -1.81 3.91 1.25
H -0.81 4.81 -0.83
H -0.02 3.26 -2.59
H -0.21 0.82 -2.25

Frequencies (harmonic, cm-1): 18, 27, 34, 68, 87, 124, 180, 194, 250, 299, 360, 383, 411, 460, 499, 552, 594, 628, 635, 688, 710, 712, 771, 820, 836, 845, 864, 884, 941, 962, 971, 993, 997, 1010, 1020, 1023, 1051, 1110, 1175, 1190, 1201, 1244, 1262, 1295, 1340, 1367, 1373, 1398, 1412, 1491, 1498, 1535, 1597, 1635, 1656, 1705, 1797, 3095, 3158, 3174, 3185, 3194, 3197, 3203, 3210, 3262
Zero-point energy: 472 kJ/mol
Entropy at 298.15 K (vibrations below 60 cm^-1 counted as 60): 484.3 J/(mol K)
Rotational constants (GHz): 1.957, 0.258, 0.251